# Conformers of C[C@H]1CCC[C@@H](C#N)C1 (calculated, gas phase, atoms numbered as in the SMILES, hydrogens last, ±0.4 kJ/mol)

{"conformer": "1", "shape": "C1 on C2 equatorial; C7 on C6 equatorial", "delta_e_kj_per_mol": 0.00}
{"conformer": "2", "shape": "C1 on C2 axial; C7 on C6 axial", "delta_e_kj_per_mol": 11.11}
{"conformer": "3", "shape": "differs in other angles", "delta_e_kj_per_mol": 25.56}
{"conformer": "4", "shape": "differs in other angles", "delta_e_kj_per_mol": 32.27}